Geometry and vibrations (computed, gas phase, Å, at the energy minimum):

**Nc1ccc(C(O)(O)CC=O)cc1, C9H11NO3**

Harmonic vibrations (cm^-1): 40, 67, 90, 105, 170, 211, 235, 282, 289, 335, 354, 384, 399, 419, 477, 499, 553, 557, 624, 649, 652, 675, 736, 749, 831, 835, 850, 866, 920, 960, 968, 984, 1005, 1035, 1089, 1118, 1132, 1146, 1195, 1241, 1257, 1307, 1325, 1343, 1353, 1371, 1426, 1442, 1462, 1477, 1560, 1634, 1657, 1675, 1768, 2951, 3049, 3105, 3172, 3173, 3194, 3216, 3568, 3670, 3694, 3816
Zero-point energy: 505 kJ/mol
Entropy at 298.15 K (vibrations below 60 cm^-1 counted as 60): 457.4 J/(mol K)
Rotational constants (GHz): 2.343, 0.399, 0.380

24
C9H11NO3
C -1.398 -0.300 0.324
N -2.181 2.620 2.450
H 2.438 -0.817 -0.015
H 0.231 -2.434 -2.146
H -3.177 2.486 2.494
O -0.306 -1.783 -1.673
C -0.170 0.067 -0.221
O 2.014 -3.183 -2.139
H 3.492 -2.826 -0.839
H 0.569 0.277 -2.689
H -1.948 3.595 2.360
C 2.472 -2.592 -1.186
C 0.371 1.303 0.127
H 0.138 3.111 1.256
H 1.317 -2.066 0.496
C -2.073 0.551 1.189
C 0.598 -0.862 -1.137
C -0.296 2.155 0.995
C -1.531 1.789 1.535
H 1.319 1.607 -0.296
O 1.256 -0.141 -2.162
H -3.028 0.253 1.601
H -1.832 -1.251 0.055
C 1.729 -1.559 -0.381

**Nc1ccc(C(O)(O)Cc2ccccc2)cc1, C14H15NO2**

Harmonic vibrations (cm^-1): 31, 32, 48, 71, 100, 172, 200, 248, 281, 284, 296, 340, 370, 374, 403, 412, 418, 432, 484, 498, 515, 565, 586, 617, 629, 642, 650, 712, 735, 743, 790, 831, 834, 844, 856, 862, 916, 936, 956, 968, 982, 989, 1006, 1019, 1034, 1051, 1064, 1091, 1107, 1114, 1145, 1173, 1194, 1200, 1221, 1233, 1247, 1306, 1316, 1334, 1338, 1350, 1353, 1366, 1434, 1467, 1478, 1488, 1533, 1560, 1631, 1634, 1654, 1657, 1675, 3063, 3117, 3171, 3171, 3172, 3182, 3191, 3195, 3200, 3208, 3215, 3566, 3668, 3777, 3813
Zero-point energy: 693 kJ/mol
Entropy at 298.15 K (vibrations below 60 cm^-1 counted as 60): 510.7 J/(mol K)
Rotational constants (GHz): 1.586, 0.207, 0.197

32
C14H15NO2
C -1.821 1.391 0.978
O 0.810 0.513 1.598
H 1.571 -1.983 -2.009
H -4.780 3.864 0.106
H -2.302 3.173 -2.401
C 2.890 -3.201 1.403
H -0.270 1.843 -1.983
C 1.751 -2.408 1.342
C -3.153 2.796 -0.467
O 1.394 0.845 -0.613
C -2.966 2.141 0.752
C 3.564 -3.553 0.237
C -2.170 2.674 -1.449
C 0.381 0.411 0.257
C 1.263 -1.959 0.113
H -4.233 4.222 -1.421
H 4.448 -4.173 0.287
C -0.835 1.274 0.001
C -1.027 1.921 -1.218
H -0.687 -1.359 0.784
H -0.414 -1.159 -0.946
N -4.329 3.507 -0.720
H 3.254 -3.544 2.362
H 3.603 -3.383 -1.902
C 1.945 -2.318 -1.050
C 0.051 -1.073 0.036
H 2.118 0.214 -0.535
H -3.722 2.220 1.523
H 1.026 1.438 1.749
H -1.686 0.896 1.930
C 3.090 -3.110 -0.991
H 1.237 -2.123 2.248